Calculated positions (Å), relaxed positions (Å), forces (eV/Å, ±0.009) and work on the way back, half of force times distance (eV), distorted molecules. Atoms in the order of the SMILES, hydrogens last

CS(=O)(=O)CC(=N)C(F)(F)F

Positions:
C1 0.406 0.590 -1.940
S2 1.450 -0.300 -0.817
O3 1.298 -1.679 -1.117
O4 2.726 0.278 -0.835
C5 0.697 -0.044 0.740
C6 -0.645 -0.543 0.795
N7 -1.097 -1.711 0.587
C8 -1.639 0.518 1.437
F9 -2.850 0.026 1.573
F10 -1.679 1.505 0.625
F11 -1.301 0.863 2.684
H12 -0.624 0.193 -1.880
H13 0.394 1.663 -1.622
H14 0.917 0.450 -2.952
H15 1.396 -0.618 1.469
H16 0.838 0.977 0.986
H17 -0.399 -2.262 0.151

Relaxed positions:
C1 0.433 0.610 -1.916
S2 1.465 -0.316 -0.826
O3 1.317 -1.709 -1.136
O4 2.763 0.284 -0.803
C5 0.739 -0.050 0.783
C6 -0.685 -0.551 0.884
N7 -1.131 -1.686 0.558
C8 -1.662 0.473 1.435
F9 -2.890 0.019 1.543
F10 -1.679 1.548 0.625
F11 -1.256 0.898 2.638
H12 -0.577 0.212 -1.883
H13 0.463 1.657 -1.630
H14 0.862 0.473 -2.907
H15 1.394 -0.608 1.454
H16 0.828 1.008 1.013
H17 -0.385 -2.266 0.168

Forces:
C1 0.254 0.694 -0.394
S2 -1.396 -0.178 -1.018
O3 -0.047 -1.175 -0.180
O4 1.764 0.957 0.216
C5 3.414 -0.985 0.966
C6 -3.104 -0.149 2.286
N7 -0.800 1.359 0.101
C8 0.261 -3.890 0.623
F9 -0.774 -0.349 -0.411
F10 0.013 2.720 -1.003
F11 0.891 0.699 -0.295
H12 0.656 0.048 -0.330
H13 0.141 -0.857 -0.488
H14 -0.954 0.242 1.336
H15 -1.134 0.749 -1.174
H16 -0.204 1.055 0.239
H17 1.020 -0.941 -0.473

Work:
C1 0.006
S2 -0.004
O3 0.019
O4 0.039
C5 0.095
C6 0.164
N7 0.029
C8 0.084
F9 0.023
F10 0.058
F11 0.039
H12 0.016
H13 0.009
H14 0.059
H15 0.014
H16 0.021
H17 0.005

Sum of the work: 0.676 eV. Energy above the relaxed shape: 0.671 eV

C=CCCOC(=S)CN(C)C

Positions:
C1 0.267 -2.830 -2.515
C2 0.193 -2.389 -1.261
C3 1.334 -2.422 -0.292
C4 1.764 -1.039 0.152
O5 0.649 -0.450 0.842
C6 0.776 0.797 1.297
S7 2.115 1.719 1.165
C8 -0.535 1.272 1.895
N9 -1.450 1.857 0.929
C10 -1.891 0.933 -0.099
C11 -0.980 3.105 0.353
H12 -0.581 -2.777 -3.182
H13 1.180 -3.259 -2.906
H14 -0.735 -1.964 -0.898
H15 2.196 -2.910 -0.749
H16 1.060 -3.001 0.593
H17 2.614 -1.071 0.834
H18 2.027 -0.402 -0.692
H19 -1.029 0.417 2.359
H20 -0.310 2.019 2.652
H21 -1.101 0.667 -0.816
H22 -2.252 0.017 0.366
H23 -2.710 1.391 -0.651
H24 -1.802 3.564 -0.195
H25 -0.048 2.964 -0.400
H26 -0.669 3.780 1.149

Relaxed positions:
C1 0.267 -2.830 -2.515
C2 0.193 -2.389 -1.261
C3 1.334 -2.422 -0.292
C4 1.764 -1.039 0.152
O5 0.649 -0.450 0.842
C6 0.776 0.797 1.297
S7 2.115 1.719 1.165
C8 -0.535 1.272 1.895
N9 -1.450 1.857 0.929
C10 -1.891 0.933 -0.099
C11 -0.980 3.105 0.353
H12 -0.581 -2.777 -3.182
H13 1.180 -3.259 -2.906
H14 -0.735 -1.964 -0.898
H15 2.196 -2.910 -0.749
H16 1.060 -3.001 0.593
H17 2.614 -1.071 0.834
H18 2.027 -0.402 -0.692
H19 -1.029 0.417 2.359
H20 -0.310 2.019 2.652
H21 -1.101 0.667 -0.816
H22 -2.252 0.017 0.366
H23 -2.710 1.391 -0.651
H24 -1.802 3.564 -0.195
H25 -0.133 2.977 -0.333
H26 -0.669 3.780 1.149

Forces:
C1 0.005 -0.021 -0.079
C2 -0.010 0.024 0.071
C3 -0.015 -0.015 0.027
C4 -0.002 0.001 0.016
O5 0.002 0.006 -0.017
C6 0.002 -0.006 -0.002
S7 0.000 -0.010 0.016
C8 0.038 -0.013 0.024
N9 0.125 0.159 -0.151
C10 -0.021 -0.015 0.002
C11 1.598 -0.405 -1.270
H12 0.007 -0.003 0.011
H13 -0.003 0.001 0.003
H14 0.004 -0.002 -0.005
H15 0.005 -0.001 -0.009
H16 0.001 0.014 -0.014
H17 0.004 -0.002 -0.003
H18 -0.003 0.003 -0.008
H19 -0.002 0.006 -0.002
H20 -0.009 0.002 0.002
H21 0.006 0.021 0.012
H22 -0.008 -0.009 0.001
H23 0.002 -0.002 -0.002
H24 0.087 -0.033 -0.076
H25 -1.902 0.320 1.509
H26 0.090 -0.020 -0.056

Work:
C1 0.000
C2 0.000
C3 0.000
C4 0.000
O5 0.000
C6 0.000
S7 0.000
C8 0.000
N9 0.000
C10 0.000
C11 0.000
H12 0.000
H13 0.000
H14 0.000
H15 0.000
H16 0.000
H17 0.000
H18 0.000
H19 0.000
H20 0.000
H21 0.000
H22 0.000
H23 0.000
H24 0.000
H25 0.133
H26 0.000

Sum of the work: 0.133 eV. Energy above the relaxed shape: 0.149 eV

C#C/C=C\[C@@H]1C[C@@H]1c1ccc(OC)cc1

Positions:
C1 1.500 -4.513 -3.099
C2 1.437 -3.840 -1.971
C3 1.453 -3.160 -0.750
C4 1.485 -1.832 -0.700
C5 1.378 -0.865 -1.815
C6 2.155 0.392 -1.675
C7 0.654 0.388 -1.731
C8 -0.163 0.698 -0.520
C9 0.146 1.712 0.383
C10 -0.652 2.033 1.383
C11 -1.838 1.397 1.644
O12 -2.687 1.512 2.779
C13 -2.188 2.600 3.582
C14 -2.155 0.255 0.710
C15 -1.376 0.033 -0.301
H16 1.476 -4.971 -3.997
H17 1.350 -3.763 0.136
H18 1.414 -1.404 0.380
H19 1.472 -1.409 -2.753
H20 2.670 0.599 -0.782
H21 2.691 0.765 -2.527
H22 0.225 0.705 -2.634
H23 1.008 2.362 0.198
H24 -0.252 2.824 2.138
H25 -2.244 3.567 3.124
H26 -1.365 2.465 4.072
H27 -3.090 2.572 4.393
H28 -3.076 -0.225 0.940
H29 -1.671 -0.805 -0.893

Relaxed positions:
C1 1.500 -4.490 -3.029
C2 1.468 -3.873 -1.991
C3 1.431 -3.166 -0.754
C4 1.417 -1.826 -0.660
C5 1.437 -0.908 -1.802
C6 2.153 0.418 -1.660
C7 0.661 0.400 -1.726
C8 -0.169 0.721 -0.531
C9 0.177 1.736 0.349
C10 -0.617 2.049 1.455
C11 -1.784 1.327 1.682
O12 -2.629 1.537 2.727
C13 -2.295 2.580 3.620
C14 -2.147 0.302 0.805
C15 -1.348 0.008 -0.283
H16 1.529 -5.031 -3.943
H17 1.414 -3.764 0.147
H18 1.381 -1.383 0.328
H19 1.476 -1.380 -2.774
H20 2.604 0.618 -0.699
H21 2.707 0.783 -2.511
H22 0.230 0.701 -2.672
H23 1.082 2.303 0.177
H24 -0.315 2.847 2.115
H25 -2.272 3.545 3.109
H26 -1.330 2.401 4.096
H27 -3.074 2.589 4.374
H28 -3.056 -0.249 1.002
H29 -1.631 -0.795 -0.951

Forces:
C1 -0.357 5.149 8.864
C2 0.449 -4.633 -7.527
C3 -0.150 -0.262 -0.118
C4 -1.132 1.944 2.927
C5 1.764 -3.202 -0.171
C6 -0.136 0.767 -1.142
C7 -0.251 0.927 1.729
C8 0.081 0.709 -0.034
C9 2.562 -0.662 -4.014
C10 -1.341 3.106 5.607
C11 -1.556 -3.797 -0.976
O12 2.984 1.180 -2.107
C13 -9.048 -0.014 0.569
C14 -1.927 4.435 5.555
C15 2.035 -1.625 -2.675
H16 -0.055 -1.205 -2.272
H17 0.259 0.059 0.253
H18 0.259 -0.511 -1.991
H19 -0.284 0.456 -0.105
H20 0.177 0.051 1.194
H21 -0.039 -0.021 -0.342
H22 -0.488 0.432 -1.117
H23 -0.094 -0.580 0.095
H24 -0.922 -1.306 -1.509
H25 0.065 0.313 -0.666
H26 5.082 -1.301 2.401
H27 2.303 0.580 -1.445
H28 -0.443 -0.642 -0.156
H29 0.205 -0.351 -0.827

Work:
C1 0.369
C2 0.159
C3 0.003
C4 0.103
C5 0.120
C6 0.002
C7 0.009
C8 0.008
C9 0.100
C10 0.203
C11 0.072
O12 0.156
C13 0.495
C14 0.360
C15 0.025
H16 -0.027
H17 0.010
H18 0.042
H19 0.007
H20 0.044
H21 -0.003
H22 0.019
H23 0.013
H24 0.031
H25 0.001
H26 0.159
H27 0.037
H28 -0.002
H29 0.026

Sum of the work: 2.542 eV. Energy above the relaxed shape: 2.594 eV

O=C(/C=C\[C@@H](O)c1ccncc1)c1cccs1

Positions:
O1 1.225 -0.825 -1.768
C2 0.352 0.078 -1.943
C3 0.009 1.022 -0.936
C4 0.266 0.877 0.389
C5 0.870 -0.349 1.023
O6 2.230 -0.350 0.815
C7 0.608 -0.374 2.480
C8 1.650 -0.392 3.405
C9 1.284 -0.457 4.761
N10 0.115 -0.434 5.244
C11 -0.892 -0.401 4.352
C12 -0.706 -0.392 2.956
C13 -0.382 0.046 -3.213
C14 -1.469 0.891 -3.594
C15 -1.915 0.580 -4.911
C16 -1.182 -0.443 -5.476
S17 0.041 -1.070 -4.434
H18 -0.483 1.973 -1.309
H19 -0.032 1.673 1.054
H20 0.405 -1.297 0.576
H21 2.343 -0.564 -0.155
H22 2.645 -0.425 3.070
H23 2.118 -0.460 5.510
H24 -1.882 -0.393 4.735
H25 -1.526 -0.314 2.307
H26 -1.819 1.623 -2.960
H27 -2.692 1.062 -5.433
H28 -1.293 -0.897 -6.481

Relaxed positions:
O1 1.226 -0.815 -1.778
C2 0.351 0.027 -1.957
C3 0.006 1.036 -0.933
C4 0.242 0.873 0.376
C5 0.876 -0.353 1.005
O6 2.268 -0.376 0.768
C7 0.623 -0.381 2.489
C8 1.657 -0.415 3.414
C9 1.340 -0.433 4.769
N10 0.096 -0.421 5.248
C11 -0.892 -0.392 4.347
C12 -0.682 -0.370 2.975
C13 -0.390 0.060 -3.221
C14 -1.437 0.866 -3.607
C15 -1.896 0.570 -4.910
C16 -1.187 -0.454 -5.482
S17 0.028 -1.062 -4.454
H18 -0.460 1.950 -1.275
H19 -0.029 1.678 1.049
H20 0.413 -1.242 0.565
H21 2.348 -0.556 -0.178
H22 2.684 -0.429 3.081
H23 2.131 -0.458 5.509
H24 -1.897 -0.386 4.745
H25 -1.528 -0.350 2.301
H26 -1.863 1.632 -2.978
H27 -2.706 1.084 -5.402
H28 -1.324 -0.879 -6.462

Forces:
O1 -1.083 1.594 -0.040
C2 1.408 -3.319 -1.008
C3 -0.680 2.453 0.990
C4 -0.705 -0.106 -1.016
C5 -1.079 -1.046 -0.797
O6 1.537 -0.486 -1.748
C7 0.146 -0.092 0.757
C8 -1.955 -0.348 0.164
C9 4.896 0.358 -0.326
N10 -3.526 -0.076 0.726
C11 0.376 -0.074 -1.324
C12 1.161 0.269 2.088
C13 -1.355 1.637 -0.012
C14 2.222 -2.847 -1.325
C15 1.106 -0.610 0.687
C16 0.143 -0.510 -0.454
S17 -0.476 0.373 -0.261
H18 0.670 -1.227 0.679
H19 0.012 0.151 0.061
H20 0.397 1.226 0.396
H21 -0.197 0.345 1.332
H22 1.016 0.058 -0.147
H23 -0.701 -0.106 -0.676
H24 -0.672 0.025 0.408
H25 -1.016 -0.089 -0.754
H26 -0.893 1.442 1.044
H27 -0.752 0.510 -0.353
H28 0.000 0.494 0.908

Work:
O1 0.008
C2 0.091
C3 0.020
C4 0.015
C5 0.006
O6 0.077
C7 0.005
C8 -0.002
C9 0.140
N10 0.034
C11 0.003
C12 0.037
C13 0.017
C14 0.080
C15 0.014
C16 0.004
S17 0.007
H18 0.033
H19 0.000
H20 0.033
H21 -0.014
H22 0.019
H23 -0.004
H24 0.007
H25 0.005
H26 0.017
H27 0.005
H28 0.013

Sum of the work: 0.669 eV. Energy above the relaxed shape: 0.667 eV